# Bonds broken and formed (computed, gas phase, 298.15 K, bond dissociation enthalpies in kcal/mol, machine-learned potential, ±0.5 kcal/mol)

CC(=O)NCC(=O)O + C (methane) → CC(=O)NC(C)C(=O)O + [H][H] (hydrogen): ΔH 10.1 kcal/mol
  broken: C-H in CC(=O)NCC(=O)O 83.9, C-H in C (methane) 104.7
  formed: C-C in CC(=O)NC(C)C(=O)O 74.4, H-H in [H][H] (hydrogen) 104.1

C=CCOC(=O)NCCO + Br (hydrogen bromide) → O=C(NCCO)OCBr + C=C (ethylene): ΔH 7.7 kcal/mol
  broken: C-C in C=CCOC(=O)NCCO 99.5, Br-H in Br (hydrogen bromide) 87.2
  formed: C-Br in O=C(NCCO)OCBr 68.5, C-H in C=C (ethylene) 110.5